Bond lengths and angles of C1CO[C@@]23CCS[C@H]2CCC[C@@H]3C1, computed (gas phase, atoms numbered as in the SMILES, hydrogens last)

bond: length (Å)
- C1-C2: 1.531
- C2-O3: 1.425
- O3-C4: 1.431
- C4-C5: 1.532
- C5-C6: 1.541
- C6-S7: 1.844
- S7-C8: 1.808
- C8-C9: 1.511
- C9-C10: 1.554
- C10-C11: 1.552
- C11-C12: 1.520
- C12-C13: 1.519
- C13-C1: 1.534
- C8-C4: 1.528
- C12-C4: 1.530
- C1-H14: 1.091
- C1-H15: 1.092
- C2-H16: 1.094
- C2-H17: 1.088
- C5-H18: 1.090
- C5-H19: 1.087
- C6-H20: 1.087
- C6-H21: 1.087
- C8-H22: 1.092
- C9-H23: 1.089
- C9-H24: 1.090
- C10-H25: 1.091
- C10-H26: 1.091
- C11-H27: 1.091
- C11-H28: 1.092
- C12-H29: 1.097
- C13-H30: 1.093
- C13-H31: 1.092

angle: value (degrees)
- C2-C1-C13: 113.0
- C1-C2-O3: 114.6
- C2-O3-C4: 111.4
- O3-C4-C5: 108.2
- O3-C4-C8: 111.5
- O3-C4-C12: 105.8
- C5-C4-C8: 100.4
- C5-C4-C12: 122.2
- C8-C4-C12: 108.7
- C4-C5-C6: 104.4
- C5-C6-S7: 108.3
- C6-S7-C8: 89.9
- S7-C8-C9: 123.1
- S7-C8-C4: 105.0